Calculated conformers (isolated molecules, atoms numbered as in the SMILES, hydrogens last, machine-learned potential, ±0.1 kcal/mol):

**C[SiH2]OCCCl**

conformer: shape | relative energy (kcal/mol)
- 1: C1-Si2-O3-C4 -179°; Si2-O3-C4-C5 -180°; O3-C4-C5-Cl6 180° | 0.00
- 2: C1-Si2-O3-C4 180°; Si2-O3-C4-C5 100°; O3-C4-C5-Cl6 179° | 0.35
- 3: C1-Si2-O3-C4 150°; Si2-O3-C4-C5 -121°; O3-C4-C5-Cl6 67° | 0.37
- 4: C1-Si2-O3-C4 -64°; Si2-O3-C4-C5 -178°; O3-C4-C5-Cl6 -180° | 0.46
- 5: C1-Si2-O3-C4 75°; Si2-O3-C4-C5 101°; O3-C4-C5-Cl6 180° | 0.78

**C[SiH2]OCP(C)C**

- 1: C1-Si2-O3-C4 -180°; Si2-O3-C4-P5 -180°; O3-C4-P5-C6 51° | 0.00
- 2: C1-Si2-O3-C4 -66°; Si2-O3-C4-P5 -158°; O3-C4-P5-C6 -50° | 0.46
- 3: C1-Si2-O3-C4 -66°; Si2-O3-C4-P5 178°; O3-C4-P5-C6 -51° | 0.50
- 4: C1-Si2-O3-C4 -65°; Si2-O3-C4-P5 158°; O3-C4-P5-C6 -52° | 0.60
- 5: C1-Si2-O3-C4 -78°; Si2-O3-C4-P5 92°; O3-C4-P5-C6 70° | 1.49

**C[SiH2]OCS**

- 1: C1-Si2-O3-C4 99°; Si2-O3-C4-S5 -60°; O3-C4-S5-H13 84° | 0.00
- 2: C1-Si2-O3-C4 -177°; Si2-O3-C4-S5 -176°; O3-C4-S5-H13 -70° | 0.67
- 3: C1-Si2-O3-C4 65°; Si2-O3-C4-S5 -169°; O3-C4-S5-H13 -70° | 1.30
- 4: C1-Si2-O3-C4 -70°; Si2-O3-C4-S5 -178°; O3-C4-S5-H13 -72° | 1.35
- 5: C1-Si2-O3-C4 180°; Si2-O3-C4-S5 -179°; O3-C4-S5-H13 178° | 2.97

**C[SiH2]OCc1ccc(C)cc1**

- 1: C1-Si2-O3-C4 -83°; Si2-O3-C4-C5 59°; O3-C4-C5-C6 -108° | 0.00
- 2: C1-Si2-O3-C4 168°; Si2-O3-C4-C5 65°; O3-C4-C5-C6 -120° | 0.48
- 3: C1-Si2-O3-C4 44°; Si2-O3-C4-C5 56°; O3-C4-C5-C6 54° | 0.83
- 4: C1-Si2-O3-C4 -47°; Si2-O3-C4-C5 -57°; O3-C4-C5-C6 -55° | 0.83
- 5: C1-Si2-O3-C4 177°; Si2-O3-C4-C5 -180°; O3-C4-C5-C6 140° | 0.96

**C[SiH2]OCc1ccc(N)cc1**

- 1: C1-Si2-O3-C4 -82°; Si2-O3-C4-C5 57°; O3-C4-C5-C6 -107°; C7-C8-N9-H21 -27° | 0.00
- 2: C1-Si2-O3-C4 -167°; Si2-O3-C4-C5 -57°; O3-C4-C5-C6 -74°; C7-C8-N9-H21 157° | 0.45
- 3: C1-Si2-O3-C4 179°; Si2-O3-C4-C5 179°; O3-C4-C5-C6 138°; C7-C8-N9-H21 -26° | 1.25
- 4: C1-Si2-O3-C4 180°; Si2-O3-C4-C5 180°; O3-C4-C5-C6 90°; C7-C8-N9-H21 156° | 1.25
- 5: C1-Si2-O3-C4 81°; Si2-O3-C4-C5 92°; O3-C4-C5-C6 52°; C7-C8-N9-H21 -157° | 1.80

**C[Si](C)(C)CO[SiH2]Br**

- 1: C1-Si2-C5-O6 58°; Si2-C5-O6-Si7 172°; C5-O6-Si7-Br8 63° | 0.00
- 2: C1-Si2-C5-O6 58°; Si2-C5-O6-Si7 166°; C5-O6-Si7-Br8 62° | 0.03
- 3: C1-Si2-C5-O6 180°; Si2-C5-O6-Si7 -180°; C5-O6-Si7-Br8 -180° | 2.13
- 4: C1-Si2-C5-O6 -179°; Si2-C5-O6-Si7 -128°; C5-O6-Si7-Br8 -172° | 2.73